**Reaction enthalpies from bond strengths (calculated, isolated molecules, 298.15 K, bond dissociation enthalpies in kcal/mol, ±0.5 kcal/mol)**

N#Cc1ccc(C(N)=O)nc1 + ammonia (N) → N#Cc1ccc(N)nc1 + formamide (NC=O)
Broken: C-C in N#Cc1ccc(C(N)=O)nc1 100.0, N-H in ammonia (N) 107.2
Formed: C-N in N#Cc1ccc(N)nc1 107.8, C-H in formamide (NC=O) 93.8
ΔH = 207.2 - 201.6 = 5.6 kcal/mol

N#Cc1ccc(C=O)cn1 + chloromethane (CCl) → acetonitrile (CC#N) + O=Cc1ccc(Cl)nc1
Broken: C-C in N#Cc1ccc(C=O)cn1 124.9, C-Cl in chloromethane (CCl) 83.6
Formed: C-C in acetonitrile (CC#N) 122.3, C-Cl in O=Cc1ccc(Cl)nc1 92.9
ΔH = 208.5 - 215.2 = -6.7 kcal/mol

N#Cc1ccc(CN)cn1 + chlorine (ClCl) → N#Cc1ccc(Cl)cn1 + NCCl
Broken: C-C in N#Cc1ccc(CN)cn1 97.3, Cl-Cl in chlorine (ClCl) 57.8
Formed: C-Cl in N#Cc1ccc(Cl)cn1 96.4, C-Cl in NCCl 81.9
ΔH = 155.1 - 178.3 = -23.2 kcal/mol